Computed positions (Å) and forces (eV/Å, ±0.009), one bond to hydrogen stretched or pressed. Atoms in the order of the SMILES, hydrogens last

| molecule | bond | relaxed length (Å) | length (Å) | force on H, away from its neighbour (eV/Å) | energy above the relaxed shape (eV) |
| --- | --- | --- | --- | --- | --- |
| Nc1ccc([C@@H](C=O)Cc2ccc(F)cc2)cc1 | N1–H19 | 1.006 | 0.885 | 8.287 | 0.441 |

# Nc1ccc([C@@H](C=O)Cc2ccc(F)cc2)cc1

Positions:
N1 0.807 -1.073 -4.298
C2 0.590 -1.121 -2.922
C3 1.624 -1.472 -2.050
C4 1.390 -1.577 -0.688
C5 0.124 -1.338 -0.152
C6 -0.096 -1.394 1.343
C7 0.426 -2.714 1.860
O8 1.318 -2.828 2.667
C9 0.531 -0.205 2.080
C10 -0.101 1.096 1.673
C11 -1.224 1.577 2.347
C12 -1.856 2.752 1.954
C13 -1.345 3.440 0.870
F14 -1.947 4.578 0.481
C15 -0.234 3.001 0.175
C16 0.382 1.823 0.585
C17 -0.904 -0.996 -1.027
C18 -0.680 -0.886 -2.392
H19 1.645 -0.910 -4.532
H20 0.164 -0.486 -4.802
H21 2.612 -1.670 -2.447
H22 2.210 -1.845 -0.031
H23 -1.178 -1.399 1.519
H24 -0.058 -3.607 1.425
H25 0.421 -0.359 3.154
H26 1.601 -0.192 1.874
H27 -1.608 1.030 3.199
H28 -2.721 3.134 2.475
H29 0.134 3.572 -0.664
H30 1.247 1.462 0.045
H31 -1.892 -0.793 -0.634
H32 -1.494 -0.617 -3.054

Forces:
N1 -7.666 -1.263 2.165
C2 -0.125 -0.057 0.007
C3 0.008 0.010 -0.086
C4 0.022 0.004 0.071
C5 -0.011 -0.006 -0.004
C6 0.007 -0.006 -0.025
C7 0.042 -0.005 0.050
O8 -0.044 0.001 -0.042
C9 -0.016 0.002 0.012
C10 0.007 0.009 -0.012
C11 0.006 -0.007 0.017
C12 -0.002 -0.011 -0.004
C13 -0.001 0.007 -0.008
F14 -0.002 0.004 0.002
C15 0.012 -0.033 0.022
C16 -0.033 0.025 0.009
C17 -0.009 0.013 0.007
C18 -0.006 -0.001 0.012
H19 7.864 1.398 -2.211
H20 -0.087 -0.086 0.050
H21 0.003 -0.009 0.009
H22 -0.022 0.007 -0.019
H23 -0.005 0.000 0.001
H24 0.005 0.005 -0.002
H25 0.001 -0.003 0.004
H26 0.015 0.003 -0.004
H27 0.001 0.005 -0.010
H28 -0.007 0.006 0.003
H29 0.004 0.008 -0.012
H30 0.020 -0.008 -0.009
H31 0.007 -0.003 -0.001
H32 0.013 -0.008 0.008